Tautomers, calculated (gas phase, 298.15 K, from a machine-learned potential, ±0.5 kcal/mol):

tautomer A	tautomer B	ΔH (A to B) (kcal/mol)	ΔG (A to B) (kcal/mol)
CC(=O)NCC(=O)CC(N)=O	C=C(O)NC=C(O)CC(N)=O	30.7	30.9
CC(=O)NCC(=O)CC(N)=O	CC(=O)NC=C(O)CC(=N)O	17.6	18.6
CC(=O)NCC(=O)CC(N)=O	CC(=O)NCC(=O)C=C(N)O	2.4	2.6
CC(=O)NCC(=O)CC(N)=O	CC(=O)NC=C(O)CC(N)=O	4.5	5.5